Heats of reaction, computed (isolated molecules, 298.15 K, ±2 kJ/mol)

{"reaction": "C=C(CC(C)=O)C1CC1 + Br -> CC(=O)CC(CBr)C1CC1", "type": "addition of hydrogen bromide to the C=C bond", "heat_of_reaction_kj_per_mol": -73.2, "delta_g_kj_per_mol": -26.7}
{"reaction": "C=C(CC(C)=O)C1CC1 + O -> CC(=O)CC(CO)C1CC1", "type": "addition of water to the C=C bond", "heat_of_reaction_kj_per_mol": -33.5, "delta_g_kj_per_mol": 14.8}
{"reaction": "C=C(CC(C)=O)C1CC1 + ClCl -> C=C(CC(=O)CCl)C1CC1 + Cl", "type": "chlorination of a saturated carbon", "heat_of_reaction_kj_per_mol": -104.2, "delta_g_kj_per_mol": -100.5}
{"reaction": "C=C(CC(C)=O)C1CC1 + C=CC=C -> CC(=O)CC1(C2CC2)CC=CCC1", "type": "Diels-Alder reaction with 1,3-butadiene", "heat_of_reaction_kj_per_mol": -154.7, "delta_g_kj_per_mol": -88.1}
{"reaction": "NC1CC(=O)N(Cl)C1 + ClCl -> NC1CN(Cl)C(=O)C1Cl + Cl", "type": "chlorination of a saturated carbon", "heat_of_reaction_kj_per_mol": -114.3, "delta_g_kj_per_mol": -111.9}
{"reaction": "NC1CC(=O)N(Cl)C1 + ClCl -> NC1CC(=O)N(Cl)C1Cl + Cl", "type": "chlorination of a saturated carbon", "heat_of_reaction_kj_per_mol": -137.4, "delta_g_kj_per_mol": -133.9}
{"reaction": "CCCOC(=O)CCO -> CCCOC(=O)CC=O + [H][H]", "type": "loss of hydrogen from the alcohol", "heat_of_reaction_kj_per_mol": 89.1, "delta_g_kj_per_mol": 51.8}
{"reaction": "CCCOC(=O)CCO + ClCl -> CCCOC(=O)CC(O)Cl + Cl", "type": "chlorination of a saturated carbon", "heat_of_reaction_kj_per_mol": -141.5, "delta_g_kj_per_mol": -136.7}
{"reaction": "CCCOC(=O)CCO -> C=CC(=O)OCCC + O", "type": "loss of water", "heat_of_reaction_kj_per_mol": 44.7, "delta_g_kj_per_mol": -3.0}
{"reaction": "CCCOC(=O)CCO + ClCl -> O=C(CCO)OCCCCl + Cl", "type": "chlorination of a saturated carbon", "heat_of_reaction_kj_per_mol": -119.3, "delta_g_kj_per_mol": -115.4}
{"reaction": "CC(C)(C)N1CC(O)C1 + ClCl -> CC(C)(CCl)N1CC(O)C1 + Cl", "type": "chlorination of a saturated carbon", "heat_of_reaction_kj_per_mol": -117.9, "delta_g_kj_per_mol": -115.4}
{"reaction": "CC(C)(C)N1CC(O)C1 -> CC(C)(C)N1C=CC1 + O", "type": "loss of water", "heat_of_reaction_kj_per_mol": 58.7, "delta_g_kj_per_mol": 11.4}
{"reaction": "CC(C)(C)N1CC(O)C1 + C -> CC + CC(C)N1CC(O)C1", "type": "exchange of groups with methane", "heat_of_reaction_kj_per_mol": 17.2, "delta_g_kj_per_mol": 12.8}
{"reaction": "CC(C)(C)N1CC(O)C1 + ClCl -> CC(C)(C)N1CC(O)(Cl)C1 + Cl", "type": "chlorination of a saturated carbon", "heat_of_reaction_kj_per_mol": -139.3, "delta_g_kj_per_mol": -136.7}
{"reaction": "O=[N+]([O-])CCB(O)O + 3 [H][H] -> NCCB(O)O + 2 O", "type": "reduction of the nitro group with hydrogen", "heat_of_reaction_kj_per_mol": -440.7, "delta_g_kj_per_mol": -425.5}
{"reaction": "O=[N+]([O-])CCB(O)O + C -> CB(O)O + CC[N+](=O)[O-]", "type": "exchange of groups with methane", "heat_of_reaction_kj_per_mol": 11.9, "delta_g_kj_per_mol": -2.4}
{"reaction": "O=[N+]([O-])CCB(O)O + C -> CCB(O)O + C[N+](=O)[O-]", "type": "exchange of groups with methane", "heat_of_reaction_kj_per_mol": 30.6, "delta_g_kj_per_mol": 16.2}
{"reaction": "O=[N+]([O-])CCB(O)O + ClCl -> O=[N+]([O-])CC(Cl)B(O)O + Cl", "type": "chlorination of a saturated carbon", "heat_of_reaction_kj_per_mol": -119.5, "delta_g_kj_per_mol": -116.5}
{"reaction": "COC(C)(O)CF + C -> CC + COC(O)CF", "type": "exchange of groups with methane", "heat_of_reaction_kj_per_mol": 30.5, "delta_g_kj_per_mol": 25.5}
{"reaction": "COC(C)(O)CF -> COC(C)=CF + O", "type": "loss of water", "heat_of_reaction_kj_per_mol": 74.5, "delta_g_kj_per_mol": 26.3}
{"reaction": "COC(C)(O)CF + ClCl -> COC(O)(CF)CCl + Cl", "type": "chlorination of a saturated carbon", "heat_of_reaction_kj_per_mol": -110.9, "delta_g_kj_per_mol": -108.5}
{"reaction": "COC(C)(O)CF -> C=C(CF)OC + O", "type": "loss of water", "heat_of_reaction_kj_per_mol": 68.4, "delta_g_kj_per_mol": 20.8}
{"reaction": "CSC1COC1 + ClCl -> CSC1COC1Cl + Cl", "type": "chlorination of a saturated carbon", "heat_of_reaction_kj_per_mol": -143.5, "delta_g_kj_per_mol": -142.5}
{"reaction": "CSC1COC1 + OO -> CS(=O)C1COC1 + O", "type": "oxidation of the sulfur atom with hydrogen peroxide", "heat_of_reaction_kj_per_mol": -217.3, "delta_g_kj_per_mol": -210.7}
{"reaction": "CSC1COC1 + ClCl -> ClCSC1COC1 + Cl", "type": "chlorination of a saturated carbon", "heat_of_reaction_kj_per_mol": -114.5, "delta_g_kj_per_mol": -112.6}
{"reaction": "SCSCS + OO -> O=S(CS)CS + O", "type": "oxidation of the sulfur atom with hydrogen peroxide", "heat_of_reaction_kj_per_mol": -212.1, "delta_g_kj_per_mol": -208.9}
{"reaction": "SCSCS + ClCl -> SCSC(S)Cl + Cl", "type": "chlorination of a saturated carbon", "heat_of_reaction_kj_per_mol": -107.2, "delta_g_kj_per_mol": -106.2}
{"reaction": "C#Cc1nsnc1SC + C -> C#C + CSc1nsnc1C", "type": "exchange of groups with methane", "heat_of_reaction_kj_per_mol": 14.0, "delta_g_kj_per_mol": 12.4}
{"reaction": "C#Cc1nsnc1SC + [H][H] -> C=Cc1nsnc1SC", "type": "hydrogenation of the C#C bond to C=C", "heat_of_reaction_kj_per_mol": -183.9, "delta_g_kj_per_mol": -147.7}
{"reaction": "C#Cc1nsnc1SC + ClCl -> C#Cc1nsnc1SCCl + Cl", "type": "chlorination of a saturated carbon", "heat_of_reaction_kj_per_mol": -104.1, "delta_g_kj_per_mol": -100.8}
{"reaction": "C#Cc1nsnc1SC + OO -> C#Cc1nsnc1S(C)=O + O", "type": "oxidation of the sulfur atom with hydrogen peroxide", "heat_of_reaction_kj_per_mol": -178.4, "delta_g_kj_per_mol": -172.5}
{"reaction": "Nc1cc([N+](=O)[O-])no1 + ClCl -> Nc1onc([N+](=O)[O-])c1Cl + Cl", "type": "chlorination of the aromatic ring", "heat_of_reaction_kj_per_mol": -91.0, "delta_g_kj_per_mol": -88.8}
{"reaction": "Nc1cc([N+](=O)[O-])no1 + 3 [H][H] -> Nc1cc(N)on1 + 2 O", "type": "reduction of the nitro group with hydrogen", "heat_of_reaction_kj_per_mol": -498.3, "delta_g_kj_per_mol": -483.8}
{"reaction": "Nc1cc([N+](=O)[O-])no1 + O[N+](=O)[O-] -> Nc1onc([N+](=O)[O-])c1[N+](=O)[O-] + O", "type": "nitration of the aromatic ring with nitric acid", "heat_of_reaction_kj_per_mol": -98.7, "delta_g_kj_per_mol": -94.8}
{"reaction": "CC(=O)P(C)C + ClCl -> CP(C)C(=O)CCl + Cl", "type": "chlorination of a saturated carbon", "heat_of_reaction_kj_per_mol": -115.2, "delta_g_kj_per_mol": -113.3}
{"reaction": "CC(=O)P(C)C + C#N -> CP(C)C(C)(O)C#N", "type": "addition of hydrogen cyanide to the carbonyl group", "heat_of_reaction_kj_per_mol": -59.5, "delta_g_kj_per_mol": -11.1}
{"reaction": "CC(=O)P(C)C + NO -> CC(=NO)P(C)C + O", "type": "oxime formation", "heat_of_reaction_kj_per_mol": -62.3, "delta_g_kj_per_mol": -55.7}
{"reaction": "CC(=O)P(C)C + CN -> CN=C(C)P(C)C + O", "type": "imine formation with methylamine", "heat_of_reaction_kj_per_mol": -15.6, "delta_g_kj_per_mol": -11.2}
{"reaction": "COC1(S(C)(=O)=O)CS1 + ClCl -> COC1(S(=O)(=O)CCl)CS1 + Cl", "type": "chlorination of a saturated carbon", "heat_of_reaction_kj_per_mol": -96.4, "delta_g_kj_per_mol": -93.4}
{"reaction": "COC1(S(C)(=O)=O)CS1 + ClCl -> CS(=O)(=O)C1(OCCl)CS1 + Cl", "type": "chlorination of a saturated carbon", "heat_of_reaction_kj_per_mol": -118.1, "delta_g_kj_per_mol": -114.7}
{"reaction": "COC1(S(C)(=O)=O)CS1 + OO -> COC1(S(C)(=O)=O)CS1=O + O", "type": "oxidation of the sulfur atom with hydrogen peroxide", "heat_of_reaction_kj_per_mol": -196.3, "delta_g_kj_per_mol": -192.5}